# Computed electron affinities of radicals (isolated molecules, 298.15 K, from a machine-learned potential, ±0.02 eV)

radical: anion, electron affinity (eV)
[C]#Cc1ccc(C(F)(F)F)cn1: [C-]#Cc1ccc(C(F)(F)F)cn1, 3.767
[O]C(=O)N(F)Br: O=C([O-])N(F)Br, 4.537
Cc1cccc(C(=O)OCC[O])c1: Cc1cccc(C(=O)OCC[O-])c1, 2.184